Geometry, calculated (isolated molecules, Å, at the energy minimum):

30
C12H17N
C 3.448 1.363 0.285
H -2.676 -0.941 -2.097
H -0.111 2.830 0.504
H -3.467 -1.070 0.143
H 4.445 0.948 0.232
H -0.263 0.050 -1.573
H -1.976 -1.313 1.941
H 1.723 4.183 -0.442
C 3.205 2.655 -0.173
C -0.456 -0.801 0.450
H 0.321 -0.213 2.364
H 4.010 3.246 -0.586
H -1.625 0.665 -0.638
H -1.182 -2.704 1.224
C -2.663 -1.773 -0.081
C 1.921 3.179 -0.093
C 0.887 2.415 0.441
H 2.608 -0.398 1.173
H -3.110 -2.762 -0.181
N -1.157 -2.435 -1.875
C -0.002 0.271 1.439
C 1.116 1.120 0.901
H -1.756 -3.195 -2.169
C -1.962 -1.325 -1.361
C -1.575 -1.712 1.008
H 0.405 -1.420 0.196
H -0.856 0.906 1.692
C 2.412 0.605 0.816
H -0.633 -2.142 -2.690
C -1.032 -0.230 -0.852
SMILES: N[C@H]1CC[C@H](Cc2ccccc2)C1

22
C7H12N2O
H -3.118 -1.509 0.823
N -0.702 0.528 0.122
C 0.280 -1.112 -1.038
N 1.079 1.219 -1.356
C 0.294 0.224 -0.798
H -1.414 -2.515 2.370
H 1.927 3.080 -0.993
H 0.834 -1.784 -1.663
H 2.869 0.105 -1.608
H 1.737 0.091 -2.978
H 2.679 1.543 -2.634
C 1.505 2.253 -0.426
H 2.262 1.885 0.278
C -2.380 -0.881 1.322
C -1.891 -1.564 2.599
H -1.168 -0.935 3.115
O -0.746 -1.654 -0.291
H 0.647 2.606 0.136
H -2.724 -1.753 3.273
H -2.850 0.072 1.553
C -1.270 -0.607 0.376
C 2.150 0.708 -2.182
SMILES: CCc1nc(N(C)C)co1

29
C13H11F3O2
C 1.849 2.890 2.382
C 0.231 -2.391 -1.293
C -0.249 1.268 -0.403
C -1.040 -3.930 -2.830
C -0.436 -0.098 -0.957
H -2.099 -4.173 -2.901
H 3.011 4.263 3.489
H -0.637 -3.917 -3.843
F -0.685 1.208 3.451
C 0.470 1.467 0.894
H -0.540 -4.726 -2.282
O 0.548 0.392 1.787
C 0.428 -1.157 -0.683
C -0.836 -2.600 -2.165
H 0.912 -3.205 -1.081
F -0.352 -0.909 3.251
H 2.400 4.858 1.848
H 1.909 2.110 3.128
C -0.532 0.212 2.579
H 1.038 3.384 0.415
H -2.537 -1.680 -3.097
C 1.101 2.616 1.175
C 2.455 4.067 2.585
F -1.665 0.121 1.886
H 1.260 -1.025 -0.007
H -2.156 0.535 -2.057
C -1.700 -1.534 -2.427
C -1.498 -0.295 -1.843
O -0.651 2.250 -0.999
SMILES: C=C/C=C(\OC(F)(F)F)C(=O)c1ccc(C)cc1

30
C8H18O3Si
H 2.300 2.318 0.385
C 0.003 1.151 0.428
O 3.790 1.314 -2.736
H 2.372 0.327 -0.720
H 4.103 1.960 -2.097
H -3.804 -1.051 1.918
C 0.451 1.241 -1.016
H -1.789 1.254 1.551
H -3.361 -2.683 1.425
C -3.265 -1.628 1.166
H -0.645 -3.161 -0.045
H -1.159 -0.877 3.530
H 2.024 0.424 -3.153
H 1.944 2.195 -3.075
O 2.543 2.376 -0.547
H 0.391 -1.021 2.710
C 2.384 1.301 -2.618
H -0.601 -2.460 2.984
H -2.037 0.919 -0.183
H 0.040 2.170 -1.426
H -3.760 -1.475 0.206
H 0.466 -1.824 -0.307
Si -1.469 -1.133 1.092
C 1.961 1.240 -1.167
O 0.776 1.389 1.342
C -0.590 -2.091 -0.249
H -1.038 -1.920 -1.229
C -1.401 0.723 0.681
H 0.001 0.420 -1.580
C -0.631 -1.399 2.731
SMILES: C[Si](C)(C)CC(=O)C[C@H](O)CO